Geometry, computed (isolated molecules, Å, at the energy minimum)

C#C[C@H]1C[C@@H](COC2(C=C)CCCCCC2)C[C@H]([N+](=O)[O-])C1, C18H27NO3

49
C18H27NO3
C 4.114 -1.129 3.918
C 3.232 -0.359 3.629
C 2.138 0.539 3.263
C 1.820 0.441 1.767
C 0.682 1.381 1.380
C 0.352 1.275 -0.098
O -0.134 -0.030 -0.358
C -0.068 -0.477 -1.725
C 1.388 -0.564 -2.116
C 1.970 -0.079 -3.212
C -0.646 -1.897 -1.642
C -1.247 -2.455 -2.931
C -2.728 -2.110 -3.090
C -3.044 -0.646 -3.381
C -2.386 0.370 -2.448
C -0.870 0.443 -2.639
C -0.560 1.113 2.229
C -0.275 1.122 3.717
N -0.000 2.531 4.224
O 0.397 2.631 5.374
O -0.216 3.474 3.480
C 0.891 0.221 4.095
H 4.897 -1.798 4.176
H 2.454 1.564 3.490
H 2.714 0.676 1.186
H 1.541 -0.588 1.532
H 1.003 2.412 1.554
H 1.248 1.479 -0.693
H -0.406 2.022 -0.357
H 1.993 -1.103 -1.393
H 1.423 0.472 -3.964
H 3.026 -0.227 -3.384
H -1.416 -1.880 -0.868
H 0.144 -2.554 -1.273
H -1.156 -3.542 -2.911
H -0.674 -2.122 -3.801
H -3.156 -2.718 -3.889
H -3.239 -2.408 -2.170
H -2.735 -0.410 -4.404
H -4.127 -0.515 -3.351
H -2.623 0.150 -1.404
H -2.814 1.351 -2.660
H -0.511 1.463 -2.492
H -0.640 0.195 -3.676
H -0.940 0.118 1.988
H -1.344 1.831 1.990
H -1.160 0.835 4.286
H 1.103 0.307 5.157
H 0.588 -0.808 3.893

Rotational constants (GHz): 0.473, 0.139, 0.123

C#C[C@H]1C[C@@H](COC2(C=C)CCCCCC2)C[C@@H]([N+](=O)[O-])C1, C18H27NO3

49
C18H27NO3
C -1.643 -6.137 -1.718
C -1.785 -4.940 -1.673
C -1.921 -3.486 -1.629
C -0.849 -2.859 -0.730
C -0.970 -1.339 -0.691
C 0.120 -0.748 0.181
O -0.090 0.646 0.263
C 1.015 1.415 0.780
C 2.148 1.337 -0.214
C 3.406 0.975 0.028
C 1.385 0.913 2.176
C 2.094 1.926 3.080
C 1.121 2.758 3.914
C 0.296 3.778 3.135
C -0.445 3.234 1.915
C 0.493 2.854 0.769
C -0.912 -0.758 -2.101
C -1.993 -1.388 -2.965
N -1.908 -0.791 -4.341
O -2.769 0.016 -4.658
O -0.969 -1.130 -5.045
C -1.850 -2.897 -3.043
H -1.526 -7.191 -1.756
H -2.902 -3.251 -1.204
H -0.931 -3.274 0.276
H 0.136 -3.140 -1.116
H -1.934 -1.073 -0.244
H 0.086 -1.208 1.174
H 1.101 -0.967 -0.259
H 1.865 1.638 -1.219
H 3.742 0.675 1.011
H 4.144 0.980 -0.762
H 0.457 0.604 2.662
H 1.990 0.010 2.075
H 2.745 2.578 2.491
H 2.748 1.383 3.765
H 0.446 2.070 4.431
H 1.676 3.286 4.692
H 0.953 4.585 2.799
H -0.423 4.233 3.820
H -1.072 2.381 2.186
H -1.125 4.010 1.559
H -0.010 2.977 -0.191
H 1.345 3.537 0.765
H -1.038 0.323 -2.064
H 0.062 -0.975 -2.548
H -2.982 -1.102 -2.612
H -0.890 -3.145 -3.494
H -2.634 -3.326 -3.668

Rotational constants (GHz): 0.450, 0.127, 0.114

OCC[C@H]1CC[C@@H]1CCl, C7H13ClO

22
C7H13ClO
O 1.287 0.306 -2.110
C 0.646 1.513 -1.701
C -0.640 1.156 -0.989
C -0.455 0.462 0.345
C -1.726 0.038 1.114
C -0.973 -1.221 1.589
C 0.006 -1.015 0.417
C 1.461 -1.373 0.583
Cl 2.234 -0.507 1.953
H 2.072 0.538 -2.608
H 0.427 2.134 -2.573
H 1.298 2.080 -1.029
H -1.197 2.082 -0.822
H -1.248 0.533 -1.651
H 0.184 1.063 0.997
H -2.113 0.719 1.868
H -2.526 -0.218 0.418
H -1.519 -2.161 1.634
H -0.474 -1.045 2.541
H -0.351 -1.544 -0.472
H 2.028 -1.109 -0.303
H 1.579 -2.432 0.800

Rotational constants (GHz): 1.548, 1.069, 0.754

C#C[C@H]1CCCC[C@H]1C(C)C, C11H18

29
C11H18
C 1.884 2.447 -0.040
C 0.825 1.869 -0.018
C -0.461 1.165 -0.005
C -1.247 1.443 -1.295
C -0.582 0.813 -2.510
C -0.410 -0.685 -2.300
C 0.376 -0.979 -1.025
C -0.272 -0.353 0.211
C 0.487 -0.677 1.506
C 0.563 -2.182 1.751
C -0.144 -0.002 2.721
H 2.813 2.960 -0.055
H -1.040 1.564 0.830
H -1.356 2.520 -1.426
H -2.250 1.025 -1.173
H -1.175 1.010 -3.404
H 0.397 1.274 -2.664
H -1.397 -1.153 -2.227
H 0.091 -1.136 -3.157
H 1.393 -0.586 -1.124
H 0.461 -2.057 -0.893
H -1.284 -0.769 0.311
H 1.506 -0.294 1.396
H -0.437 -2.621 1.766
H 1.146 -2.698 0.991
H 1.029 -2.385 2.715
H 0.361 -0.317 3.634
H -0.080 1.084 2.671
H -1.197 -0.280 2.812

Rotational constants (GHz): 1.452, 0.907, 0.704

C#Cc1cccc(F)c1OC(C)=O, C10H7FO2

20
C10H7FO2
C -1.857 0.177 -2.590
C -1.453 0.480 -1.494
C -0.971 0.850 -0.201
C -1.299 2.085 0.369
C -0.808 2.432 1.618
C 0.018 1.561 2.322
C 0.336 0.344 1.752
F 1.129 -0.511 2.404
C -0.150 -0.026 0.508
O 0.141 -1.273 0.002
C 1.350 -1.384 -0.637
C 1.537 -2.780 -1.139
O 2.110 -0.468 -0.753
H -2.212 -0.083 -3.556
H -1.937 2.760 -0.182
H -1.066 3.387 2.051
H 0.416 1.809 3.294
H 0.733 -3.026 -1.830
H 1.483 -3.476 -0.304
H 2.498 -2.856 -1.634

Rotational constants (GHz): 1.062, 0.805, 0.508

CC(C)C[C@H](CO)C(F)(F)F, C7H13F3O

24
C7H13F3O
C -1.910 1.122 1.719
C -1.174 0.044 0.933
C -0.663 -1.042 1.872
C -0.038 0.696 0.144
C 0.850 -0.209 -0.714
C 1.965 0.622 -1.356
O 3.091 -0.131 -1.751
C 0.054 -0.932 -1.777
F -0.711 -1.909 -1.278
F -0.753 -0.105 -2.454
F 0.853 -1.515 -2.696
H -2.746 0.697 2.274
H -2.301 1.896 1.058
H -1.239 1.599 2.436
H -1.882 -0.406 0.234
H 0.091 -0.635 2.550
H -1.478 -1.435 2.479
H -0.222 -1.878 1.333
H -0.449 1.485 -0.491
H 0.623 1.190 0.862
H 1.320 -0.980 -0.102
H 1.561 1.205 -2.190
H 2.329 1.326 -0.610
H 2.832 -0.704 -2.474

Rotational constants (GHz): 1.519, 0.721, 0.617